Computed acidities (isolated molecules, 298.15 K, from a machine-learned potential, ±0.02 eV)

OCC1OC1c1ccc(C(F)(F)F)cc1

ion formed: atom; deprotonation enthalpy (eV)
[O-]CC1OC1c1ccc(C(F)(F)F)cc1: O; 15.764

C#CC1CC(NC(C)=O)C(=O)O1

C#CC1CC([N-]C(C)=O)C(=O)O1: N; 15.025
C#CC1C[C-](NC(C)=O)C(=O)O1: C; 15.297
[C-]#CC1CC(NC(C)=O)C(=O)O1: C; 15.699
C#CC1CC(NC([CH2-])=O)C(=O)O1: C; 15.868

COP(=O)(OC)C(C)C[N+](=O)[O-]

COP(=O)(OC)C(C)[CH-][N+](=O)[O-]: C; 14.998

CC(C)C1COC(C(=O)O)C1

CC(C)C1COC(C(=O)[O-])C1: O; 14.843
CC(C)C1CO[C-](C(=O)O)C1: C; 16.137